Calculated proton affinities of OCCc1nccnn1 (gas phase, 298.15 K, ±0.02 eV)

| ion formed | atom | proton affinity (eV) |
| --- | --- | --- |
| OCCc1nccn[nH+]1 | N | 9.578 |
| OCCc1nncc[nH+]1 | N | 9.192 |
| OCCc1ncc[nH+]n1 | N | 9.148 |